Computed conformers (isolated molecules, atoms numbered as in the SMILES, hydrogens last, ±0.1 kcal/mol)

**C=CN1C[C@H](N)[C@H](C(=O)C2CCCC2)[C@@H]2[C@@H](C(F)F)[C@@](C)(CC)[C@H]21**

conformer	shape	energy above the lowest (kcal/mol)
1	C1-C2-N3-C4 -16°; C4-C5-N6-H31 -70°; C5-C7-C8-O9 -25°; C7-C8-C10-C11 162°; C15-C16-C17-F18 -70°	0.00
2	C1-C2-N3-C4 153°; C4-C5-N6-H31 -59°; C5-C7-C8-O9 -100°; C7-C8-C10-C11 -157°; C15-C16-C17-F18 -76°	0.77
3	C1-C2-N3-C4 153°; C4-C5-N6-H31 -65°; C5-C7-C8-O9 -91°; C7-C8-C10-C11 -41°; C15-C16-C17-F18 -68°	1.63
4	C1-C2-N3-C4 154°; C4-C5-N6-H31 174°; C5-C7-C8-O9 -80°; C7-C8-C10-C11 -56°; C15-C16-C17-F18 -63°	2.52
5	C1-C2-N3-C4 153°; C4-C5-N6-H31 -70°; C5-C7-C8-O9 -85°; C7-C8-C10-C11 -176°; C15-C16-C17-F18 46°	2.66

**C=CN1C[C@H](N)[C@@H](C(=O)C2CCCC2)[C@H]2[C@H](C(F)F)[C@](C)(CC)[C@@H]21**

conformer	shape	energy above the lowest (kcal/mol)
1	C1-C2-N3-C4 -149°; C4-C5-N6-H31 64°; C5-C7-C8-O9 40°; C7-C8-C10-C11 -164°; C15-C16-C17-F18 70°	0.00
2	C1-C2-N3-C4 -148°; C4-C5-N6-H31 -55°; C5-C7-C8-O9 80°; C7-C8-C10-C11 168°; C15-C16-C17-F18 63°	1.41
3	C1-C2-N3-C4 14°; C4-C5-N6-H31 -52°; C5-C7-C8-O9 18°; C7-C8-C10-C11 -143°; C15-C16-C17-F18 63°	2.40
4	C1-C2-N3-C4 26°; C4-C5-N6-H31 -54°; C5-C7-C8-O9 64°; C7-C8-C10-C11 -68°; C15-C16-C17-F18 -159°	3.83
5	C1-C2-N3-C4 -150°; C4-C5-N6-H31 -170°; C5-C7-C8-O9 180°; C7-C8-C10-C11 -157°; C15-C16-C17-F18 -163°	4.09

**O=C(O)c1ccc(Oc2ccccc2)c(NCC2CC2)c1**

conformer	shape	energy above the lowest (kcal/mol)
1	O1-C2-O3-H22 -1°; O1-C2-C4-C5 -2°; C6-C7-O8-C9 -104°; C7-O8-C9-C10 -171°; C7-C15-N16-C17 -155°	0.00
2	O1-C2-O3-H22 0°; O1-C2-C4-C5 0°; C6-C7-O8-C9 -45°; C7-O8-C9-C10 -36°; C7-C15-N16-C17 -161°	0.21
3	O1-C2-O3-H22 0°; O1-C2-C4-C5 -178°; C6-C7-O8-C9 -39°; C7-O8-C9-C10 -43°; C7-C15-N16-C17 161°	0.38
4	O1-C2-O3-H22 0°; O1-C2-C4-C5 1°; C6-C7-O8-C9 102°; C7-O8-C9-C10 -13°; C7-C15-N16-C17 142°	0.67
5	O1-C2-O3-H22 0°; O1-C2-C4-C5 -1°; C6-C7-O8-C9 30°; C7-O8-C9-C10 53°; C7-C15-N16-C17 -165°	0.72